# Computed vibrations (isolated molecules, harmonic)

## Clc1ccc(C#CCc2cccs2)cc1, C13H9ClS

Frequencies (harmonic, cm-1): 3, 9, 25, 56, 94, 160, 212, 260, 279, 287, 319, 412, 412, 422, 480, 520, 530, 567, 569, 645, 655, 676, 708, 720, 766, 767, 835, 840, 845, 870, 912, 936, 967, 984, 994, 1036, 1061, 1098, 1119, 1120, 1178, 1194, 1219, 1274, 1285, 1291, 1324, 1336, 1399, 1427, 1472, 1485, 1529, 1582, 1605, 1643, 2304, 3034, 3081, 3200, 3201, 3208, 3217, 3218, 3226, 3256
Zero-point energy: 462.7 kJ/mol
Entropy at 298.15 K (vibrations below 60 cm^-1 counted as 60): 491.4 J/(mol K)
Rotational constants (GHz): 1.589, 0.153, 0.143

## FC#CCC1CC1, C6H7F

Frequencies (harmonic, cm-1): 90, 91, 235, 280, 335, 355, 365, 533, 738, 778, 811, 830, 875, 1001, 1025, 1053, 1084, 1116, 1140, 1205, 1230, 1264, 1266, 1369, 1412, 1469, 1489, 1519, 2402, 3041, 3079, 3147, 3150, 3168, 3234, 3246
Zero-point energy: 295.6 kJ/mol
Entropy at 298.15 K (vibrations below 60 cm^-1 counted as 60): 351.3 J/(mol K)
Rotational constants (GHz): 5.693, 1.394, 1.238